# Electron affinities of radicals (calculated, isolated molecules, 298.15 K, machine-learned potential, ±2 kJ/mol)

{"radical": "CCC[N]C(=O)CCCO", "anion": "CCC[N-]C(=O)CCCO", "electron_affinity_kj_per_mol": 304.5}
{"radical": "CCCNC(=O)[CH]CCO", "anion": "CCCNC(=O)[CH-]CCO", "electron_affinity_kj_per_mol": 182.1}